Calculated bond lengths and angles of N#C[C@](O)(C[C@@H]1CO1)C(N)=O (gas phase, atoms numbered as in the SMILES, hydrogens last)

bond: length (Å)
N1#C2: 1.156
C2-C3: 1.483
C3-O4: 1.408
C3-C5: 1.534
C5-C6: 1.501
C6-C7: 1.460
C7-O8: 1.433
C3-C9: 1.544
C9-N10: 1.343
C9=O11: 1.213
O8-C6: 1.446

angle: value (degrees)
N1-C2-C3: 177.4
C2-C3-O4: 110.1
C2-C3-C5: 109.5
C2-C3-C9: 107.5
O4-C3-C5: 111.7
O4-C3-C9: 109.5
C5-C3-C9: 108.4
C3-C5-C6: 111.5
C5-C6-C7: 121.4
C5-C6-O8: 114.7
C7-C6-O8: 59.1
C6-C7-O8: 60.0
C7-O8-C6: 60.9
C3-C9-N10: 114.3